# Calculated heats of reaction (isolated molecules, 298.15 K, machine-learned potential, ±0.6 kcal/mol)

| reaction | type | heat of reaction (kcal/mol) |
| --- | --- | --- |
| C[SiH2]N(C)C + chlorine (ClCl) = C[SiH2]N(C)CCl + hydrogen chloride (Cl) | chlorination of a saturated carbon | -34.9 |
| NC(=O)CCOC=O + methane (C) = acetamide (CC(N)=O) + CCOC=O | exchange of groups with methane | 2.1 |
| COC[Si](C)(C)C + chlorine (ClCl) = C[Si](C)(C)COCCl + hydrogen chloride (Cl) | chlorination of a saturated carbon | -32.9 |
| CC(C)c1cc[nH]c1 + chlorine (ClCl) = CC(CCl)c1cc[nH]c1 + hydrogen chloride (Cl) | chlorination of a saturated carbon | -29.6 |